Reaction enthalpies from bond strengths, computed (isolated molecules, 298.15 K, bond dissociation enthalpies in kJ/mol, from a machine-learned potential, ±2 kJ/mol)

CSc1cnc([N+](=O)[O-])nc1 + chlorine, ClCl → hydrogen chloride, Cl + O=[N+]([O-])c1ncc(SCCl)cn1
Broken: H-C in CSc1cnc([N+](=O)[O-])nc1 399.0, Cl-Cl in chlorine, ClCl 242.0
Formed: H-Cl in hydrogen chloride, Cl 431.1, C-Cl in O=[N+]([O-])c1ncc(SCCl)cn1 315.4
ΔH = 641.0 - 746.5 = -105.5 kJ/mol